Computed forces (±0.009 eV/Å), one bond to hydrogen stretched or pressed. Atoms in the order of the SMILES, hydrogens last

molecule                           bond    relaxed length (Å)  length (Å)  force on H, away from its neighbour (eV/Å)  energy above the relaxed shape (eV)
C=C(CN)CO/C=C\Cl                   C3–H13  1.092               1.202       -2.568                                      0.156
CNC(=O)CCC(C)=O                    C8–H18  1.085               1.302       -4.100                                      0.544
COC[C@H]1CC[C@@H](OC(C)=O)CC1      C6–H22  1.089               1.307       -3.932                                      0.525
CN(C)[C@@H]1CC[C@@H]([S@](C)=O)C1  C1–H13  1.089               0.957       6.410                                       0.368